Acidities (computed, isolated molecules, 298.15 K, ±0.6 kcal/mol)

CC(=O)NC1CCCC(CN)N1

{"ion_formed": "CC(=O)[N-]C1CCCC(CN)N1", "atom": "N", "deprotonation_enthalpy_kcal_per_mol": 353.1}
{"ion_formed": "[CH2-]C(=O)NC1CCCC(CN)N1", "atom": "C", "deprotonation_enthalpy_kcal_per_mol": 371.3}
{"ion_formed": "CC(=O)NC1CCCC(CN)[N-]1", "atom": "N", "deprotonation_enthalpy_kcal_per_mol": 371.8}
{"ion_formed": "CC(=O)NC1CCCC(C[NH-])N1", "atom": "N", "deprotonation_enthalpy_kcal_per_mol": 385.8}

O=C(C[N+](=O)[O-])OCO

{"ion_formed": "O=C([CH-][N+](=O)[O-])OCO", "atom": "C", "deprotonation_enthalpy_kcal_per_mol": 330.5}

COC(=O)C1CCCC(NC(C)=O)C1

{"ion_formed": "COC(=O)C1CCCC([N-]C(C)=O)C1", "atom": "N", "deprotonation_enthalpy_kcal_per_mol": 354.8}
{"ion_formed": "COC(=O)[C-]1CCCC(NC(C)=O)C1", "atom": "C", "deprotonation_enthalpy_kcal_per_mol": 361.2}
{"ion_formed": "[CH2-]C(=O)NC1CCCC(C(=O)OC)C1", "atom": "C", "deprotonation_enthalpy_kcal_per_mol": 373.8}

C#Cc1ccc2c(C(=O)OC)c[nH]c2c1

{"ion_formed": "C#Cc1ccc2c(C(=O)OC)c[n-]c2c1", "atom": "N", "deprotonation_enthalpy_kcal_per_mol": 333.1}
{"ion_formed": "[C-]#Cc1ccc2c(C(=O)OC)c[nH]c2c1", "atom": "C", "deprotonation_enthalpy_kcal_per_mol": 370.0}

C#CCC(=O)C=CCOC(C)=O

{"ion_formed": "C#C[CH-]C(=O)C=CCOC(C)=O", "atom": "C", "deprotonation_enthalpy_kcal_per_mol": 343.0}
{"ion_formed": "C#CCC(=O)C=CCOC([CH2-])=O", "atom": "C", "deprotonation_enthalpy_kcal_per_mol": 362.8}
{"ion_formed": "[C-]#CCC(=O)C=CCOC(C)=O", "atom": "C", "deprotonation_enthalpy_kcal_per_mol": 369.9}

CC(=O)Oc1cc(C(=O)O)ccn1

{"ion_formed": "CC(=O)Oc1cc(C(=O)[O-])ccn1", "atom": "O", "deprotonation_enthalpy_kcal_per_mol": 329.7}
{"ion_formed": "[CH2-]C(=O)Oc1cc(C(=O)O)ccn1", "atom": "C", "deprotonation_enthalpy_kcal_per_mol": 354.4}